Proton affinities of O=Cc1cnccc1O (computed, gas phase, 298.15 K, from a machine-learned potential, ±2 kJ/mol):

ion formed: atom, proton affinity (kJ/mol)
O=Cc1c[nH+]ccc1O: N, 918.5
Oc1ccncc1C=[OH+]: O, 813.7